Calculated isomers of C11H19NO3 (isolated molecules, 298.15 K, ±3 kJ/mol):

isomer	ΔH relative to the lowest isomer listed (kJ/mol)
C=CCNC(=O)[C@H](CC(=O)O)C(C)(C)C	0
COC(=O)[C@H]1CC[C@H](C(C)=O)[C@@H](CN)C1	19
CC(=O)[C@H]1CC[C@H](C(=O)O)C[C@@H]1N(C)C	28